Computed bond lengths and angles (gas phase, atoms numbered as in the SMILES, hydrogens last)

C=C[C@]12CC[C@@H](S(N)(=O)=O)C[C@H]1[C@H]2[P@](C)CC(C)(C)C:

{"bond": "C1=C2", "length_angstrom": 1.334}
{"bond": "C2-C3", "length_angstrom": 1.477}
{"bond": "C3-C4", "length_angstrom": 1.513}
{"bond": "C4-C5", "length_angstrom": 1.531}
{"bond": "C5-C6", "length_angstrom": 1.550}
{"bond": "C6-S7", "length_angstrom": 1.778}
{"bond": "S7-N8", "length_angstrom": 1.651}
{"bond": "S7=O9", "length_angstrom": 1.430}
{"bond": "S7=O10", "length_angstrom": 1.431}
{"bond": "C6-C11", "length_angstrom": 1.532}
{"bond": "C11-C12", "length_angstrom": 1.513}
{"bond": "C12-C13", "length_angstrom": 1.508}
{"bond": "C13-P14", "length_angstrom": 1.827}
{"bond": "P14-C15", "length_angstrom": 1.840}
{"bond": "P14-C16", "length_angstrom": 1.851}
{"bond": "C16-C17", "length_angstrom": 1.536}
{"bond": "C17-C18", "length_angstrom": 1.526}
{"bond": "C17-C19", "length_angstrom": 1.527}
{"bond": "C17-C20", "length_angstrom": 1.528}
{"bond": "C12-C3", "length_angstrom": 1.516}
{"bond": "C13-C3", "length_angstrom": 1.525}
{"bond": "C1-H21", "length_angstrom": 1.080}
{"bond": "C1-H22", "length_angstrom": 1.081}
{"bond": "C2-H23", "length_angstrom": 1.087}
{"bond": "C4-H24", "length_angstrom": 1.090}
{"bond": "C4-H25", "length_angstrom": 1.090}
{"bond": "C5-H26", "length_angstrom": 1.090}
{"bond": "C5-H27", "length_angstrom": 1.089}
{"bond": "C6-H28", "length_angstrom": 1.091}
{"bond": "N8-H29", "length_angstrom": 1.010}
{"bond": "N8-H30", "length_angstrom": 1.010}
{"bond": "C11-H31", "length_angstrom": 1.091}
{"bond": "C11-H32", "length_angstrom": 1.089}
{"bond": "C12-H33", "length_angstrom": 1.083}
{"bond": "C13-H34", "length_angstrom": 1.087}
{"bond": "C15-H35", "length_angstrom": 1.090}
{"bond": "C15-H36", "length_angstrom": 1.091}
{"bond": "C15-H37", "length_angstrom": 1.090}
{"bond": "C16-H38", "length_angstrom": 1.095}
{"bond": "C16-H39", "length_angstrom": 1.096}
{"bond": "C18-H40", "length_angstrom": 1.091}
{"bond": "C18-H41", "length_angstrom": 1.090}
{"bond": "C18-H42", "length_angstrom": 1.091}
{"bond": "C19-H43", "length_angstrom": 1.092}
{"bond": "C19-H44", "length_angstrom": 1.091}
{"bond": "C19-H45", "length_angstrom": 1.090}
{"bond": "C20-H46", "length_angstrom": 1.091}
{"bond": "C20-H47", "length_angstrom": 1.091}
{"bond": "C20-H48", "length_angstrom": 1.091}

{"angle": "C1-C2-C3", "value_degrees": 126.6}
{"angle": "C2-C3-C4", "value_degrees": 118.3}
{"angle": "C2-C3-C12", "value_degrees": 116.7}
{"angle": "C2-C3-C13", "value_degrees": 115.9}
{"angle": "C4-C3-C12", "value_degrees": 112.1}
{"angle": "C4-C3-C13", "value_degrees": 120.5}
{"angle": "C12-C3-C13", "value_degrees": 59.5}
{"angle": "C3-C4-C5", "value_degrees": 109.9}
{"angle": "C4-C5-C6", "value_degrees": 111.8}
{"angle": "C5-C6-S7", "value_degrees": 108.4}
{"angle": "C5-C6-C11", "value_degrees": 112.9}
{"angle": "S7-C6-C11", "value_degrees": 111.1}
{"angle": "C6-S7-N8", "value_degrees": 103.2}
{"angle": "C6-S7-O9", "value_degrees": 108.0}

C=C[C@]12CC[C@@H](S(N)(=O)=O)C[C@H]1[C@H]2[P@@](C)CC(C)(C)C:

{"bond": "C1=C2", "length_angstrom": 1.335}
{"bond": "C2-C3", "length_angstrom": 1.477}
{"bond": "C3-C4", "length_angstrom": 1.514}
{"bond": "C4-C5", "length_angstrom": 1.531}
{"bond": "C5-C6", "length_angstrom": 1.545}
{"bond": "C6-S7", "length_angstrom": 1.777}
{"bond": "S7-N8", "length_angstrom": 1.650}
{"bond": "S7=O9", "length_angstrom": 1.431}
{"bond": "S7=O10", "length_angstrom": 1.431}
{"bond": "C6-C11", "length_angstrom": 1.536}
{"bond": "C11-C12", "length_angstrom": 1.511}
{"bond": "C12-C13", "length_angstrom": 1.507}
{"bond": "C13-P14", "length_angstrom": 1.827}
{"bond": "P14-C15", "length_angstrom": 1.839}
{"bond": "P14-C16", "length_angstrom": 1.852}
{"bond": "C16-C17", "length_angstrom": 1.536}
{"bond": "C17-C18", "length_angstrom": 1.526}
{"bond": "C17-C19", "length_angstrom": 1.528}
{"bond": "C17-C20", "length_angstrom": 1.527}
{"bond": "C12-C3", "length_angstrom": 1.516}
{"bond": "C13-C3", "length_angstrom": 1.525}
{"bond": "C1-H21", "length_angstrom": 1.080}
{"bond": "C1-H22", "length_angstrom": 1.081}
{"bond": "C2-H23", "length_angstrom": 1.086}
{"bond": "C4-H24", "length_angstrom": 1.090}
{"bond": "C4-H25", "length_angstrom": 1.090}
{"bond": "C5-H26", "length_angstrom": 1.089}
{"bond": "C5-H27", "length_angstrom": 1.089}
{"bond": "C6-H28", "length_angstrom": 1.091}
{"bond": "N8-H29", "length_angstrom": 1.010}
{"bond": "N8-H30", "length_angstrom": 1.010}
{"bond": "C11-H31", "length_angstrom": 1.091}
{"bond": "C11-H32", "length_angstrom": 1.089}
{"bond": "C12-H33", "length_angstrom": 1.083}
{"bond": "C13-H34", "length_angstrom": 1.087}
{"bond": "C15-H35", "length_angstrom": 1.091}
{"bond": "C15-H36", "length_angstrom": 1.090}
{"bond": "C15-H37", "length_angstrom": 1.089}
{"bond": "C16-H38", "length_angstrom": 1.096}
{"bond": "C16-H39", "length_angstrom": 1.095}
{"bond": "C18-H40", "length_angstrom": 1.090}
{"bond": "C18-H41", "length_angstrom": 1.092}
{"bond": "C18-H42", "length_angstrom": 1.091}
{"bond": "C19-H43", "length_angstrom": 1.091}
{"bond": "C19-H44", "length_angstrom": 1.091}
{"bond": "C19-H45", "length_angstrom": 1.091}
{"bond": "C20-H46", "length_angstrom": 1.090}
{"bond": "C20-H47", "length_angstrom": 1.091}
{"bond": "C20-H48", "length_angstrom": 1.091}

{"angle": "C1-C2-C3", "value_degrees": 126.7}
{"angle": "C2-C3-C4", "value_degrees": 118.3}
{"angle": "C2-C3-C12", "value_degrees": 116.8}
{"angle": "C2-C3-C13", "value_degrees": 116.2}
{"angle": "C4-C3-C12", "value_degrees": 112.2}
{"angle": "C4-C3-C13", "value_degrees": 120.1}
{"angle": "C12-C3-C13", "value_degrees": 59.4}
{"angle": "C3-C4-C5", "value_degrees": 110.0}
{"angle": "C4-C5-C6", "value_degrees": 111.6}
{"angle": "C5-C6-S7", "value_degrees": 111.5}
{"angle": "C5-C6-C11", "value_degrees": 113.1}
{"angle": "S7-C6-C11", "value_degrees": 107.9}
{"angle": "C6-S7-N8", "value_degrees": 103.0}
{"angle": "C6-S7-O9", "value_degrees": 107.8}

C=C[C@]12CC[C@](S)(CC)[C@@]1(NN)CC2:

{"bond": "C1=C2", "length_angstrom": 1.334}
{"bond": "C2-C3", "length_angstrom": 1.490}
{"bond": "C3-C4", "length_angstrom": 1.539}
{"bond": "C4-C5", "length_angstrom": 1.531}
{"bond": "C5-C6", "length_angstrom": 1.533}
{"bond": "C6-S7", "length_angstrom": 1.822}
{"bond": "C6-C8", "length_angstrom": 1.541}
{"bond": "C8-C9", "length_angstrom": 1.522}
{"bond": "C6-C10", "length_angstrom": 1.543}
{"bond": "C10-N11", "length_angstrom": 1.448}
{"bond": "N11-N12", "length_angstrom": 1.426}
{"bond": "C10-C13", "length_angstrom": 1.544}
{"bond": "C13-C14", "length_angstrom": 1.544}
{"bond": "C10-C3", "length_angstrom": 1.604}
{"bond": "C14-C3", "length_angstrom": 1.545}
{"bond": "C1-H15", "length_angstrom": 1.082}
{"bond": "C1-H16", "length_angstrom": 1.080}
{"bond": "C2-H17", "length_angstrom": 1.088}
{"bond": "C4-H18", "length_angstrom": 1.090}
{"bond": "C4-H19", "length_angstrom": 1.092}
{"bond": "C5-H20", "length_angstrom": 1.087}
{"bond": "C5-H21", "length_angstrom": 1.091}
{"bond": "S7-H22", "length_angstrom": 1.340}
{"bond": "C8-H23", "length_angstrom": 1.091}
{"bond": "C8-H24", "length_angstrom": 1.095}
{"bond": "C9-H25", "length_angstrom": 1.089}
{"bond": "C9-H26", "length_angstrom": 1.089}
{"bond": "C9-H27", "length_angstrom": 1.089}
{"bond": "N11-H28", "length_angstrom": 1.009}
{"bond": "N12-H29", "length_angstrom": 1.015}
{"bond": "N12-H30", "length_angstrom": 1.009}
{"bond": "C13-H31", "length_angstrom": 1.087}
{"bond": "C13-H32", "length_angstrom": 1.087}
{"bond": "C14-H33", "length_angstrom": 1.090}
{"bond": "C14-H34", "length_angstrom": 1.089}

{"angle": "C1-C2-C3", "value_degrees": 126.4}
{"angle": "C2-C3-C4", "value_degrees": 111.6}
{"angle": "C2-C3-C10", "value_degrees": 118.4}
{"angle": "C2-C3-C14", "value_degrees": 118.6}
{"angle": "C4-C3-C10", "value_degrees": 104.3}
{"angle": "C4-C3-C14", "value_degrees": 112.7}
{"angle": "C10-C3-C14", "value_degrees": 88.7}
{"angle": "C3-C4-C5", "value_degrees": 105.6}
{"angle": "C4-C5-C6", "value_degrees": 103.3}
{"angle": "C5-C6-S7", "value_degrees": 109.6}
{"angle": "C5-C6-C8", "value_degrees": 111.7}
{"angle": "C5-C6-C10", "value_degrees": 102.3}
{"angle": "S7-C6-C8", "value_degrees": 110.1}
{"angle": "S7-C6-C10", "value_degrees": 112.3}

C=C[C@]12CC[C@@](S)(CC)[C@]1(NN)CC2:

{"bond": "C1=C2", "length_angstrom": 1.336}
{"bond": "C2-C3", "length_angstrom": 1.509}
{"bond": "C3-C4", "length_angstrom": 1.524}
{"bond": "C4-C5", "length_angstrom": 1.573}
{"bond": "C5-C6", "length_angstrom": 1.587}
{"bond": "C6-S7", "length_angstrom": 1.839}
{"bond": "C6-C8", "length_angstrom": 1.534}
{"bond": "C8-C9", "length_angstrom": 1.525}
{"bond": "C6-C10", "length_angstrom": 1.548}
{"bond": "C10-N11", "length_angstrom": 1.484}
{"bond": "N11-N12", "length_angstrom": 1.428}
{"bond": "C10-C13", "length_angstrom": 1.546}
{"bond": "C13-C14", "length_angstrom": 1.566}
{"bond": "C10-C3", "length_angstrom": 1.548}
{"bond": "C14-C3", "length_angstrom": 1.577}
{"bond": "C1-H15", "length_angstrom": 1.080}
{"bond": "C1-H16", "length_angstrom": 1.081}
{"bond": "C2-H17", "length_angstrom": 1.083}
{"bond": "C4-H18", "length_angstrom": 1.087}
{"bond": "C4-H19", "length_angstrom": 1.086}
{"bond": "C5-H20", "length_angstrom": 1.088}
{"bond": "C5-H21", "length_angstrom": 1.092}
{"bond": "S7-H22", "length_angstrom": 1.333}
{"bond": "C8-H23", "length_angstrom": 1.093}
{"bond": "C8-H24", "length_angstrom": 1.092}
{"bond": "C9-H25", "length_angstrom": 1.089}
{"bond": "C9-H26", "length_angstrom": 1.089}
{"bond": "C9-H27", "length_angstrom": 1.090}
{"bond": "N11-H28", "length_angstrom": 1.011}
{"bond": "N12-H29", "length_angstrom": 1.010}
{"bond": "N12-H30", "length_angstrom": 1.013}
{"bond": "C13-H31", "length_angstrom": 1.084}
{"bond": "C13-H32", "length_angstrom": 1.086}
{"bond": "C14-H33", "length_angstrom": 1.087}
{"bond": "C14-H34", "length_angstrom": 1.083}

{"angle": "C1-C2-C3", "value_degrees": 126.7}
{"angle": "C2-C3-C4", "value_degrees": 110.8}
{"angle": "C2-C3-C10", "value_degrees": 116.5}
{"angle": "C2-C3-C14", "value_degrees": 102.9}
{"angle": "C4-C3-C10", "value_degrees": 100.4}
{"angle": "C4-C3-C14", "value_degrees": 137.8}
{"angle": "C10-C3-C14", "value_degrees": 86.0}
{"angle": "C3-C4-C5", "value_degrees": 100.1}
{"angle": "C4-C5-C6", "value_degrees": 109.7}
{"angle": "C5-C6-S7", "value_degrees": 113.1}
{"angle": "C5-C6-C8", "value_degrees": 110.7}
{"angle": "C5-C6-C10", "value_degrees": 98.5}
{"angle": "S7-C6-C8", "value_degrees": 103.7}
{"angle": "S7-C6-C10", "value_degrees": 114.4}

C=C[C@]12CC[C@@](S)(CC)[C@@]1(NN)CC2:

{"bond": "C1=C2", "length_angstrom": 1.335}
{"bond": "C2-C3", "length_angstrom": 1.493}
{"bond": "C3-C4", "length_angstrom": 1.531}
{"bond": "C4-C5", "length_angstrom": 1.529}
{"bond": "C5-C6", "length_angstrom": 1.536}
{"bond": "C6-S7", "length_angstrom": 1.840}
{"bond": "C6-C8", "length_angstrom": 1.531}
{"bond": "C8-C9", "length_angstrom": 1.525}
{"bond": "C6-C10", "length_angstrom": 1.551}
{"bond": "C10-N11", "length_angstrom": 1.444}
{"bond": "N11-N12", "length_angstrom": 1.431}
{"bond": "C10-C13", "length_angstrom": 1.547}
{"bond": "C13-C14", "length_angstrom": 1.542}
{"bond": "C10-C3", "length_angstrom": 1.586}
{"bond": "C14-C3", "length_angstrom": 1.555}
{"bond": "C1-H15", "length_angstrom": 1.081}
{"bond": "C1-H16", "length_angstrom": 1.081}
{"bond": "C2-H17", "length_angstrom": 1.085}
{"bond": "C4-H18", "length_angstrom": 1.090}
{"bond": "C4-H19", "length_angstrom": 1.090}
{"bond": "C5-H20", "length_angstrom": 1.094}
{"bond": "C5-H21", "length_angstrom": 1.088}
{"bond": "S7-H22", "length_angstrom": 1.340}
{"bond": "C8-H23", "length_angstrom": 1.091}
{"bond": "C8-H24", "length_angstrom": 1.089}
{"bond": "C9-H25", "length_angstrom": 1.089}
{"bond": "C9-H26", "length_angstrom": 1.089}
{"bond": "C9-H27", "length_angstrom": 1.089}
{"bond": "N11-H28", "length_angstrom": 1.015}
{"bond": "N12-H29", "length_angstrom": 1.010}
{"bond": "N12-H30", "length_angstrom": 1.015}
{"bond": "C13-H31", "length_angstrom": 1.087}
{"bond": "C13-H32", "length_angstrom": 1.086}
{"bond": "C14-H33", "length_angstrom": 1.090}
{"bond": "C14-H34", "length_angstrom": 1.088}

{"angle": "C1-C2-C3", "value_degrees": 126.9}
{"angle": "C2-C3-C4", "value_degrees": 115.6}
{"angle": "C2-C3-C10", "value_degrees": 117.5}
{"angle": "C2-C3-C14", "value_degrees": 113.7}
{"angle": "C4-C3-C10", "value_degrees": 105.2}
{"angle": "C4-C3-C14", "value_degrees": 113.7}
{"angle": "C10-C3-C14", "value_degrees": 87.9}
{"angle": "C3-C4-C5", "value_degrees": 106.2}
{"angle": "C4-C5-C6", "value_degrees": 105.2}
{"angle": "C5-C6-S7", "value_degrees": 110.8}
{"angle": "C5-C6-C8", "value_degrees": 112.8}
{"angle": "C5-C6-C10", "value_degrees": 102.0}
{"angle": "S7-C6-C8", "value_degrees": 106.1}
{"angle": "S7-C6-C10", "value_degrees": 109.8}

C=C[C@]12CC[C@H]1[C@H]2/N=C(\F)c1cnnc(F)c1:

{"bond": "C1=C2", "length_angstrom": 1.334}
{"bond": "C2-C3", "length_angstrom": 1.464}
{"bond": "C3-C4", "length_angstrom": 1.525}
{"bond": "C4-C5", "length_angstrom": 1.553}
{"bond": "C5-C6", "length_angstrom": 1.523}
{"bond": "C6-C7", "length_angstrom": 1.496}
{"bond": "C7-N8", "length_angstrom": 1.420}
{"bond": "N8=C9", "length_angstrom": 1.252}
{"bond": "C9-F10", "length_angstrom": 1.355}
{"bond": "C9-C11", "length_angstrom": 1.468}
{"bond": "C11:C12", "length_angstrom": 1.406}
{"bond": "C12:N13", "length_angstrom": 1.320}
{"bond": "N13:N14", "length_angstrom": 1.343}
{"bond": "N14:C15", "length_angstrom": 1.305}
{"bond": "C15-F16", "length_angstrom": 1.327}
{"bond": "C15:C17", "length_angstrom": 1.394}
{"bond": "C6-C3", "length_angstrom": 1.541}
{"bond": "C17:C11", "length_angstrom": 1.374}
{"bond": "C7-C3", "length_angstrom": 1.513}
{"bond": "C1-H18", "length_angstrom": 1.080}
{"bond": "C1-H19", "length_angstrom": 1.081}
{"bond": "C2-H20", "length_angstrom": 1.085}
{"bond": "C4-H21", "length_angstrom": 1.088}
{"bond": "C4-H22", "length_angstrom": 1.087}
{"bond": "C5-H23", "length_angstrom": 1.088}
{"bond": "C5-H24", "length_angstrom": 1.086}
{"bond": "C6-H25", "length_angstrom": 1.080}
{"bond": "C7-H26", "length_angstrom": 1.083}
{"bond": "C12-H27", "length_angstrom": 1.080}
{"bond": "C17-H28", "length_angstrom": 1.078}

{"angle": "C1-C2-C3", "value_degrees": 124.1}
{"angle": "C2-C3-C4", "value_degrees": 126.5}
{"angle": "C2-C3-C6", "value_degrees": 130.1}
{"angle": "C2-C3-C7", "value_degrees": 120.5}
{"angle": "C4-C3-C6", "value_degrees": 90.2}
{"angle": "C4-C3-C7", "value_degrees": 109.9}
{"angle": "C6-C3-C7", "value_degrees": 58.7}
{"angle": "C3-C4-C5", "value_degrees": 89.7}
{"angle": "C4-C5-C6", "value_degrees": 89.8}
{"angle": "C5-C6-C7", "value_degrees": 110.6}
{"angle": "C5-C6-C3", "value_degrees": 90.3}
{"angle": "C7-C6-C3", "value_degrees": 59.7}
{"angle": "C6-C7-N8", "value_degrees": 120.0}
{"angle": "C6-C7-C3", "value_degrees": 61.6}